Computed reaction enthalpies from bond strengths (gas phase, 298.15 K, bond dissociation enthalpies in kcal/mol, ±0.5 kcal/mol):

CSc1c[nH]c(SC)n1 + hydrogen chloride, Cl → chloromethane, CCl + CSc1c[nH]c(S)n1; broken C-S in CSc1c[nH]c(SC)n1 61.6, Cl-H in hydrogen chloride, Cl 103.0; formed C-Cl in chloromethane, CCl 83.6, S-H in CSc1c[nH]c(S)n1 73.1; ΔH 164.6 - 156.7 = 7.9 kcal/mol

O=C(O)CCC(F)F + chloromethane, CCl → CCC(F)F + O=C(O)CCl; broken C-C in O=C(O)CCC(F)F 88.6, C-Cl in chloromethane, CCl 83.6; formed C-C in CCC(F)F 92.6, C-Cl in O=C(O)CCl 75.9; ΔH 172.2 - 168.5 = 3.7 kcal/mol